**Computed enthalpies of isomers (isolated molecules, 298.15 K)**

**C10H8BrN3O2S (±0.012 eV)**

isomer,ΔH relative to the lowest isomer listed (eV)
CS(=O)(=O)/C=C\c1c(Br)nnc2ncccc12,0.086
CS(=O)(=O)/C=C/c1c(Br)nnc2ncccc12,0.000

**C10H10N2O3 (±0.011 eV)**

isomer,ΔH relative to the lowest isomer listed (eV)
O=C(O)CCC(=O)/N=C\c1ccncc1,0.120
O=C(O)CCC(=O)/N=C/c1ccncc1,0.000

**C11H16 (±0.009 eV)**

isomer,ΔH relative to the lowest isomer listed (eV)
C=CC/C=C\C=C/C1CCC1,0.118
C=CC/C=C/C=C\C1CCC1,0.056
C=CC/C=C\C=C\C1CCC1,0.053
C=CC/C=C/C=C/C1CCC1,0.000

**C9H12O (±0.009 eV)**

isomer,ΔH relative to the lowest isomer listed (eV)
C#C[C@H]1C=CCC[C@@H]1CO,0.012
C#C[C@H]1C=CCC[C@H]1CO,0.000

**C11H8N2O3 (±0.03 eV)**

isomer,ΔH relative to the lowest isomer listed (eV)
N#CCC(=C=O)Cc1ccc([N+](=O)[O-])cc1,3.695
N#CCCC(=C=O)c1ccc([N+](=O)[O-])cc1,3.543
N#Cc1ccc(C[C@](O)(C#N)C(=O)O)cc1,0.000

**C4H4F4 (±0.008 eV)**

isomer,ΔH relative to the lowest isomer listed (eV)
C/C(F)=C/C(F)(F)F,0.024
C/C(F)=C\C(F)(F)F,0.000